Calculated isomers of C8H16NOP (isolated molecules, 298.15 K, machine-learned potential, ±0.9 kJ/mol):

isomer: enthalpy above the lowest of these (kJ/mol)
- C=C[C@@H](N)OC/C=C\P(C)C: 5
- C=C[C@@H](N)OC/C=C/P(C)C: 0